Calculated positions (nm), relaxed molecules. Atoms in the order of the SMILES, hydrogens last

## O=C(/C=C\C(F)(F)F)OCc1ccncc1

atom,x (nm),y (nm),z (nm)
O1,-0.0582,0.0810,-0.2210
C2,-0.1264,0.0573,-0.1244
C3,-0.2525,-0.0205,-0.1341
C4,-0.3135,-0.0931,-0.0404
C5,-0.2699,-0.1164,0.1015
F6,-0.2915,-0.0107,0.1801
F7,-0.1412,-0.1498,0.1121
F8,-0.3409,-0.2179,0.1526
O9,-0.1001,0.0999,-0.0005
C10,0.0241,0.1719,0.0141
C11,0.1414,0.0785,0.0178
C12,0.2373,0.0792,-0.0826
C13,0.3445,-0.0089,-0.0736
N14,0.3608,-0.0960,0.0262
C15,0.2672,-0.0965,0.1217
C16,0.1571,-0.0120,0.1223
H17,-0.2950,-0.0188,-0.2335
H18,-0.4045,-0.1456,-0.0658
H19,0.0128,0.2245,0.1084
H20,0.0336,0.2432,-0.0675
H21,0.2280,0.1458,-0.1672
H22,0.4207,-0.0100,-0.1504
H23,0.2816,-0.1679,0.2018
H24,0.0847,-0.0173,0.2024

Bonds of each atom but hydrogen, with their lengths:
O1: C2 0.1206
C2: O1 0.1206, C3 0.1485, O9 0.1336
C3: C2 0.1485, C4 0.1333, H17 0.1081
C4: C3 0.1333, C5 0.1503, H18 0.1081
C5: C4 0.1503, F6 0.1335, F7 0.1334, F8 0.1340
F6: C5 0.1335
F7: C5 0.1334
F8: C5 0.1340
O9: C2 0.1336, C10 0.1443
C10: O9 0.1443, C11 0.1500, H19 0.1086, H20 0.1088
C11: C10 0.1500, C12 0.1388, C16 0.1391
C12: C11 0.1388, C13 0.1390, H21 0.1081
C13: C12 0.1390, N14 0.1335, H22 0.1082
N14: C13 0.1335, C15 0.1337
C15: N14 0.1337, C16 0.1388, H23 0.1083
C16: C11 0.1391, C15 0.1388, H24 0.1081

Angles: O1–C2–C3 122°, O1–C2–O9 125°, C3–C2–O9 113°, C2–C3–C4 129°, C3–C4–C5 128°, C4–C5–F6 113°, C4–C5–F7 113°, C4–C5–F8 109°, F6–C5–F7 108°, F6–C5–F8 107°, F7–C5–F8 107°, C2–O9–C10 115°, O9–C10–C11 111°, C10–C11–C12 121°, C10–C11–C16 121°, C12–C11–C16 118°, C11–C12–C13 119°, C12–C13–N14 124°, C13–N14–C15 117°, N14–C15–C16 124°, C11–C16–C15 119°

C3=C4 Z: C2 and C5 on the same side

## CC(=O)N/C=C\OC[N+](=O)[O-]

atom,x (nm),y (nm),z (nm)
C1,0.1837,0.1028,0.2419
C2,0.1727,-0.0239,0.1613
O3,0.2286,-0.1271,0.1920
N4,0.0966,-0.0130,0.0473
C5,0.0716,-0.1222,-0.0337
C6,0.0004,-0.1156,-0.1461
O7,-0.0442,0.0071,-0.1945
C8,-0.1798,0.0161,-0.2097
N9,-0.2492,0.0568,-0.0798
O10,-0.1812,0.0953,0.0135
O11,-0.3707,0.0503,-0.0825
H12,0.1879,0.0767,0.3472
H13,0.1010,0.1711,0.2238
H14,0.2767,0.1529,0.2153
H15,0.0431,0.0705,0.0302
H16,0.1147,-0.2152,-0.0004
H17,-0.0196,-0.2013,-0.2086
H18,-0.2039,0.0959,-0.2793
H19,-0.2281,-0.0773,-0.2380

Bonds of each atom but hydrogen, with their lengths:
C1: C2 0.1506, H12 0.1086, H13 0.1088, H14 0.1089
C2: C1 0.1506, O3 0.1213, N4 0.1375
O3: C2 0.1213
N4: C2 0.1375, C5 0.1382, H15 0.1006
C5: N4 0.1382, C6 0.1332, H16 0.1078
C6: C5 0.1332, O7 0.1392, H17 0.1079
O7: C6 0.1392, C8 0.1367
C8: O7 0.1367, N9 0.1528, H18 0.1086, H19 0.1089
N9: C8 0.1528, O10 0.1217, O11 0.1217
O10: N9 0.1217
O11: N9 0.1217

Angles: C1–C2–O3 123°, C1–C2–N4 115°, O3–C2–N4 122°, C2–N4–C5 122°, N4–C5–C6 123°, C5–C6–O7 121°, C6–O7–C8 114°, O7–C8–N9 112°, C8–N9–O10 119°, C8–N9–O11 115°, O10–N9–O11 126°

C5=C6 Z: N4 and O7 on the same side

## [N-]=[N+]=C[C@@H]1CCCO1

atom,x (nm),y (nm),z (nm)
N1,0.3506,-0.1882,-0.0797
N2,0.2780,-0.1076,-0.0454
C3,0.1939,-0.0146,-0.0110
C4,0.0484,-0.0373,-0.0320
C5,-0.0295,0.0905,-0.0605
C6,-0.1686,0.0551,-0.0100
C7,-0.1348,-0.0253,0.1147
O8,-0.0131,-0.0939,0.0852
H9,0.2338,0.0638,0.0511
H10,0.0357,-0.1086,-0.1141
H11,0.0125,0.1727,-0.0022
H12,-0.0257,0.1178,-0.1657
H13,-0.2306,0.1419,0.0114
H14,-0.2203,-0.0076,-0.0826
H15,-0.2106,-0.0990,0.1405
H16,-0.1193,0.0405,0.2006

Bonds of each atom but hydrogen, with their lengths:
N1: N2 0.1138
N2: N1 0.1138, C3 0.1300
C3: N2 0.1300, C4 0.1487, H9 0.1077
C4: C3 0.1487, C5 0.1524, O8 0.1440, H10 0.1095
C5: C4 0.1524, C6 0.1522, H11 0.1092, H12 0.1088
C6: C5 0.1522, C7 0.1522, H13 0.1088, H14 0.1090
C7: C6 0.1522, O8 0.1428, H15 0.1088, H16 0.1093
O8: C4 0.1440, C7 0.1428

Angles: N1–N2–C3 178°, N2–C3–C4 119°, C3–C4–C5 113°, C3–C4–O8 111°, C5–C4–O8 105°, C4–C5–C6 102°, C5–C6–C7 101°, C6–C7–O8 106°, C4–O8–C7 110°

## NC(=O)c1nccc(C(=O)O)n1

atom,x (nm),y (nm),z (nm)
N1,-0.0831,0.0723,0.3037
C2,-0.0280,0.1229,0.1913
O3,0.0125,0.2364,0.1785
C4,-0.0201,0.0228,0.0777
N5,-0.0662,-0.1003,0.1000
C6,-0.0578,-0.1870,-0.0013
C7,-0.0037,-0.1520,-0.1241
C8,0.0408,-0.0213,-0.1357
C9,0.1014,0.0298,-0.2639
O10,0.1143,-0.0399,-0.3607
O11,0.1384,0.1574,-0.2589
N12,0.0331,0.0665,-0.0360
H13,-0.1147,-0.0228,0.3052
H14,-0.0925,0.1319,0.3836
H15,-0.0955,-0.2866,0.0173
H16,0.0040,-0.2205,-0.2070
H17,0.1170,0.1901,-0.1696

Bonds of each atom but hydrogen, with their lengths:
N1: C2 0.1350, H13 0.1002, H14 0.1001
C2: N1 0.1350, O3 0.1212, C4 0.1516
O3: C2 0.1212
C4: C2 0.1516, N5 0.1333, N12 0.1329
N5: C4 0.1333, C6 0.1336
C6: N5 0.1336, C7 0.1387, H15 0.1081
C7: C6 0.1387, C8 0.1386, H16 0.1078
C8: C7 0.1386, C9 0.1507, N12 0.1331
C9: C8 0.1507, O10 0.1200, O11 0.1330
O10: C9 0.1200
O11: C9 0.1330, H17 0.0975
N12: C4 0.1329, C8 0.1331

Angles: N1–C2–O3 125°, N1–C2–C4 113°, O3–C2–C4 121°, C2–C4–N5 118°, C2–C4–N12 116°, N5–C4–N12 126°, C4–N5–C6 117°, N5–C6–C7 122°, C6–C7–C8 116°, C7–C8–C9 121°, C7–C8–N12 123°, C9–C8–N12 116°, C8–C9–O10 122°, C8–C9–O11 114°, O10–C9–O11 124°, C4–N12–C8 117°

## OCC=C=Cc1ccccc1

atom,x (nm),y (nm),z (nm)
O1,0.2361,0.3342,0.2441
C2,0.2226,0.2095,0.1775
C3,0.1378,0.2214,0.0539
C4,0.0259,0.1558,0.0374
C5,-0.0850,0.0872,0.0214
C6,-0.0939,-0.0453,-0.0418
C7,0.0192,-0.1118,-0.0901
C8,0.0073,-0.2365,-0.1498
C9,-0.1177,-0.2968,-0.1622
C10,-0.2305,-0.2316,-0.1144
C11,-0.2187,-0.1066,-0.0545
H12,0.1481,0.3644,0.2671
H13,0.3239,0.1801,0.1508
H14,0.1808,0.1333,0.2436
H15,0.1717,0.2906,-0.0225
H16,-0.1779,0.1309,0.0565
H17,0.1163,-0.0650,-0.0806
H18,0.0955,-0.2867,-0.1867
H19,-0.1267,-0.3938,-0.2089
H20,-0.3279,-0.2775,-0.1236
H21,-0.3068,-0.0558,-0.0175

Bonds of each atom but hydrogen, with their lengths:
O1: C2 0.1420, H12 0.0958
C2: O1 0.1420, C3 0.1504, H13 0.1088, H14 0.1092
C3: C2 0.1504, C4 0.1308, H15 0.1085
C4: C3 0.1308, C5 0.1314
C5: C4 0.1314, C6 0.1471, H16 0.1085
C6: C5 0.1471, C7 0.1398, C11 0.1396
C7: C6 0.1398, C8 0.1388, H17 0.1082
C8: C7 0.1388, C9 0.1393, H18 0.1080
C9: C8 0.1393, C10 0.1388, H19 0.1080
C10: C9 0.1388, C11 0.1391, H20 0.1081
C11: C6 0.1396, C10 0.1391, H21 0.1082

Angles: O1–C2–C3 112°, C2–C3–C4 123°, C3–C4–C5 179°, C4–C5–C6 125°, C5–C6–C7 122°, C5–C6–C11 119°, C7–C6–C11 119°, C6–C7–C8 120°, C7–C8–C9 120°, C8–C9–C10 120°, C9–C10–C11 120°, C6–C11–C10 121°

## O=C/N=C\C=C\CC(=O)O

atom,x (nm),y (nm),z (nm)
O1,-0.2110,-0.1790,0.2777
C2,-0.1728,-0.2565,0.1935
N3,-0.2017,-0.2472,0.0575
C4,-0.1550,-0.1528,-0.0147
C5,-0.0629,-0.0480,0.0273
C6,-0.0198,0.0434,-0.0604
C7,0.0720,0.1555,-0.0250
C8,0.1867,0.1681,-0.1220
O9,0.1965,0.1102,-0.2267
O10,0.2785,0.2559,-0.0774
H11,-0.1178,-0.3483,0.2185
H12,-0.1858,-0.1507,-0.1191
H13,-0.0317,-0.0452,0.1309
H14,-0.0527,0.0382,-0.1635
H15,0.1113,0.1455,0.0760
H16,0.0185,0.2508,-0.0280
H17,0.3476,0.2598,-0.1447

Bonds of each atom but hydrogen, with their lengths:
O1: C2 0.1206
C2: O1 0.1206, N3 0.1393, H11 0.1099
N3: C2 0.1393, C4 0.1277
C4: N3 0.1277, C5 0.1457, H12 0.1089
C5: C4 0.1457, C6 0.1338, H13 0.1082
C6: C5 0.1338, C7 0.1492, H14 0.1083
C7: C6 0.1492, C8 0.1507, H15 0.1088, H16 0.1093
C8: C7 0.1507, O9 0.1200, O10 0.1346
O9: C8 0.1200
O10: C8 0.1346, H17 0.0965

Angles: O1–C2–N3 125°, C2–N3–C4 122°, N3–C4–C5 127°, C4–C5–C6 120°, C5–C6–C7 124°, C6–C7–C8 112°, C7–C8–O9 126°, C7–C8–O10 111°, O9–C8–O10 123°

N3=C4 Z: C2 and C5 on the same side
C5=C6 E: C4 and C7 on opposite sides